**Calculated bond strengths (gas phase, 298.15 K, some bonds left out, ±0.02 eV)**

CNC(=O)NCBr

bond	radicals formed	bond dissociation enthalpy (eV)
C-Br	[CH2]NC(=O)NC + [Br]	2.854
C-N	[CH3] + [NH]C(=O)NCBr	3.955
C-N	CNC([NH])=O + [CH2]Br	3.968
C-H	[CH2]NC(=O)NCBr + [H]	4.108
C-N	CN[C]=O + [NH]CBr	4.113
C-N	C[NH] + O=[C]NCBr	4.185
C-H	CNC(=O)N[CH]Br + [H]	4.191
N-H	C[N]C(=O)NCBr + [H]	4.456
N-H	CNC(=O)[N]CBr + [H]	4.491

NCc1cccc(C=CCS)c1

bond	radicals formed	bond dissociation enthalpy (eV)
C-S	[CH2]C=Cc1cccc(CN)c1 + [SH]	2.435
C-N	[NH2] + [CH2]c1cccc(C=CCS)c1	3.181
C-H	NCc1cccc(C=C[CH]S)c1 + [H]	3.427
C-H	N[CH]c1cccc(C=CCS)c1 + [H]	3.479
S-H	NCc1cccc(C=CC[S])c1 + [H]	3.804
C-C	[CH2]N + SCC=Cc1c[c]ccc1	4.129
C-C	[CH]=Cc1cccc(CN)c1 + [CH2]S	4.178
N-H	[NH]Cc1cccc(C=CCS)c1 + [H]	4.364
C-H	NCc1cccc([C]=CCS)c1 + [H]	4.529
C-H	NCc1cccc(C=[C]CS)c1 + [H]	4.756
C-H	NCc1cc[c]c(C=CCS)c1 + [H]	4.870
C-H	NCc1c[c]cc(C=CCS)c1 + [H]	4.878
C-H	NCc1[c]ccc(C=CCS)c1 + [H]	4.894
C-H	NCc1[c]c(C=CCS)ccc1 + [H]	4.899
C-C	NCc1c[c]ccc1 + [CH]=CCS	5.077

CN(C)CN=CCS(C)(=O)=O

bond	radicals formed	bond dissociation enthalpy (eV)
C-S	[CH2]C=NCN(C)C + C[S](=O)=O	2.647
C-N	C[N]C + [CH2]N=CCS(C)(=O)=O	2.995
C-N	[CH2]N(C)C + CS(=O)(=O)CC=[N]	3.070
C-S	CN(C)CN=CC[S](=O)=O + [CH3]	3.168
C-H	CN(C)[CH]N=CCS(C)(=O)=O + [H]	3.224
C-N	[CH3] + C[N]CN=CCS(C)(=O)=O	3.474
C-H	[CH2]N(C)CN=CCS(C)(=O)=O + [H]	3.973
C-C	[CH]=NCN(C)C + [CH2]S(C)(=O)=O	4.020
C-H	CN(C)CN=C[CH]S(C)(=O)=O + [H]	4.028
C-H	CN(C)CN=[C]CS(C)(=O)=O + [H]	4.205
C-H	[CH2]S(=O)(=O)CC=NCN(C)C + [H]	4.523

NC1CC(=O)N(C=O)C1

bond	radicals formed	bond dissociation enthalpy (eV)
C-N	[NH2] + O=CN1C[CH]CC1=O	3.701
C-H	N[C]1CC(=O)N(C=O)C1 + [H]	3.968
C-H	NC1[CH]N(C=O)C(=O)C1 + [H]	4.141
C-H	NC1[CH]C(=O)N(C=O)C1 + [H]	4.159
C-H	NC1CC(=O)N([C]=O)C1 + [H]	4.221
C-N	NC1C[N]C(=O)C1 + [CH]=O	4.396
N-H	[NH]C1CC(=O)N(C=O)C1 + [H]	4.414

Nc1coc(C(=O)O)n1

bond	radicals formed	bond dissociation enthalpy (eV)
N-H	[NH]c1coc(C(=O)O)n1 + [H]	3.898
C-C	Nc1co[c]n1 + O=[C]O	4.716
C-O	Nc1coc([C]=O)n1 + [OH]	4.757
C-N	[NH2] + O=C(O)c1n[c]co1	4.826
O-H	Nc1coc(C([O])=O)n1 + [H]	4.831
C-H	Nc1[c]oc(C(=O)O)n1 + [H]	5.199

O=C(Nc1nnon1)c1cc(O)cc([N+](=O)[O-])c1C(F)(F)F

bond	radicals formed	bond dissociation enthalpy (eV)
O-H	[O]c1cc(C(=O)Nc2nnon2)c(C(F)(F)F)c([N+](=O)[O-])c1 + [H]	4.053
C-C	O=[C]Nc1nnon1 + O=[N+]([O-])c1cc(O)c[c]c1C(F)(F)F	4.211
C-C	O=C(Nc1nnon1)c1[c]c([N+](=O)[O-])cc(O)c1 + F[C](F)F	4.287
C-O	O=C(Nc1nnon1)c1c[c]cc([N+](=O)[O-])c1C(F)(F)F + [OH]	4.925
C-H	O=C(Nc1nnon1)c1[c]c(O)cc([N+](=O)[O-])c1C(F)(F)F + [H]	5.005
C-H	O=C(Nc1nnon1)c1cc(O)[c]c([N+](=O)[O-])c1C(F)(F)F + [H]	5.074
C-N	[NH]C(=O)c1cc(O)cc([N+](=O)[O-])c1C(F)(F)F + [c]1nnon1	5.123
C-F	O=C(Nc1nnon1)c1cc(O)cc([N+](=O)[O-])c1[C](F)F + [F]	5.129

CCOC(=O)C(O)c1ccccc1

bond	radicals formed	bond dissociation enthalpy (eV)
C-H	CCOC(=O)[C](O)c1ccccc1 + [H]	3.373
C-C	CCO[C]=O + O[CH]c1ccccc1	3.390
C-O	CCOC(=O)[CH]c1ccccc1 + [OH]	3.474
C-C	CCOC(=O)[CH]O + [c]1ccccc1	3.810
C-C	[CH3] + [CH2]OC(=O)C(O)c1ccccc1	3.963
C-H	C[CH]OC(=O)C(O)c1ccccc1 + [H]	4.269
C-O	CC[O] + O=[C]C(O)c1ccccc1	4.448
C-H	[CH2]COC(=O)C(O)c1ccccc1 + [H]	4.469
O-H	CCOC(=O)C([O])c1ccccc1 + [H]	4.794
C-H	CCOC(=O)C(O)c1c[c]ccc1 + [H]	4.886
C-H	CCOC(=O)C(O)c1cc[c]cc1 + [H]	4.896
C-H	CCOC(=O)C(O)c1[c]cccc1 + [H]	4.899

O=NOC[SiH3]

bond	radicals formed	bond dissociation enthalpy (eV)
N-O	[N]=O + [O]C[SiH3]	1.487
C-O	[O]N=O + [CH2][SiH3]	2.299
C-Si	[CH2]ON=O + [SiH3]	3.465
C-H	O=NO[CH][SiH3] + [H]	3.954
Si-H	O=NOC[SiH2] + [H]	4.020